Calculated effects of one substituent (isolated molecules, 298.15 K, machine-learned potential, ±0.5 kcal/mol):

Deprotonation enthalpy

{"substituent": "fluoro", "molecule": "N#CCCF", "product": "N#C[CH-]CF", "deprotonation_enthalpy_kcal_per_mol": 358.5}
{"substituent": "phenoxy", "molecule": "N#CCCOc1ccccc1", "product": "N#C[CH-]COc1ccccc1", "deprotonation_enthalpy_kcal_per_mol": 359.7}
{"substituent": "dimethylphosphoryl", "molecule": "CP(C)(=O)CCC#N", "product": "CP(C)(=O)C[CH-]C#N", "deprotonation_enthalpy_kcal_per_mol": 360.4}
{"substituent": "cyanomethyl", "molecule": "N#CCCCC#N", "product": "N#C[CH-]CCC#N", "deprotonation_enthalpy_kcal_per_mol": 362.6}
{"substituent": "formyl", "molecule": "N#CCCC=O", "product": "N#C[CH-]CC=O", "deprotonation_enthalpy_kcal_per_mol": 362.9}
{"substituent": "difluoromethyl", "molecule": "N#CCCC(F)F", "product": "N#C[CH-]CC(F)F", "deprotonation_enthalpy_kcal_per_mol": 364.3}
{"substituent": "dihydroxyboryl", "molecule": "N#CCCB(O)O", "product": "N#C[CH-]CB(O)O", "deprotonation_enthalpy_kcal_per_mol": 366.2}
{"substituent": "4-fluorophenyl", "molecule": "N#CCCc1ccc(F)cc1", "product": "N#C[CH-]Cc1ccc(F)cc1", "deprotonation_enthalpy_kcal_per_mol": 367.7}
{"substituent": "ethynyl", "molecule": "C#CCCC#N", "product": "C#CC[CH-]C#N", "deprotonation_enthalpy_kcal_per_mol": 370.5}
{"substituent": "4-methylphenyl", "molecule": "Cc1ccc(CCC#N)cc1", "product": "Cc1ccc(C[CH-]C#N)cc1", "deprotonation_enthalpy_kcal_per_mol": 371.0}
{"substituent": "2-furyl", "molecule": "N#CCCc1ccco1", "product": "N#C[CH-]Cc1ccco1", "deprotonation_enthalpy_kcal_per_mol": 371.1}
{"substituent": "trimethylsilyl", "molecule": "C[Si](C)(C)CCC#N", "product": "C[Si](C)(C)C[CH-]C#N", "deprotonation_enthalpy_kcal_per_mol": 372.1}
{"substituent": "propynyl", "molecule": "CC#CCCC#N", "product": "CC#CC[CH-]C#N", "deprotonation_enthalpy_kcal_per_mol": 373.0}
{"substituent": "methyl", "molecule": "CCCC#N", "product": "CC[CH-]C#N", "deprotonation_enthalpy_kcal_per_mol": 375.8}
{"substituent": "H", "molecule": "CCC#N", "product": "C[CH-]C#N", "deprotonation_enthalpy_kcal_per_mol": 377.6}

Proton affinity

{"substituent": "nitro", "molecule": "O=C(O)c1nccc([N+](=O)[O-])n1", "product": "O=C(O)c1nccc([N+](=O)[O-])[nH+]1", "proton_affinity_kcal_per_mol": 199.6}
{"substituent": "methylsulfonyl", "molecule": "CS(=O)(=O)c1ccnc(C(=O)O)n1", "product": "CS(=O)(=O)c1ccnc(C(=O)O)[nH+]1", "proton_affinity_kcal_per_mol": 205.5}
{"substituent": "chloro", "molecule": "O=C(O)c1nccc(Cl)n1", "product": "O=C(O)c1nccc(Cl)[nH+]1", "proton_affinity_kcal_per_mol": 207.2}
{"substituent": "bromo", "molecule": "O=C(O)c1nccc(Br)n1", "product": "O=C(O)c1nccc(Br)[nH+]1", "proton_affinity_kcal_per_mol": 208.4}
{"substituent": "mercapto", "molecule": "O=C(O)c1nccc(S)n1", "product": "O=C(O)c1nccc(S)[nH+]1", "proton_affinity_kcal_per_mol": 211.2}
{"substituent": "methoxy", "molecule": "COc1ccnc(C(=O)O)n1", "product": "COc1ccnc(C(=O)O)[nH+]1", "proton_affinity_kcal_per_mol": 212.6}
{"substituent": "methylthio", "molecule": "CSc1ccnc(C(=O)O)n1", "product": "CSc1ccnc(C(=O)O)[nH+]1", "proton_affinity_kcal_per_mol": 214.5}
{"substituent": "methoxycarbonyl", "molecule": "COC(=O)c1ccnc(C(=O)O)n1", "product": "COC(=O)c1ccnc(C(=O)O)[nH+]1", "proton_affinity_kcal_per_mol": 214.9}
{"substituent": "ethyl", "molecule": "CCc1ccnc(C(=O)O)n1", "product": "CCc1ccnc(C(=O)O)[nH+]1", "proton_affinity_kcal_per_mol": 217.5}
{"substituent": "allyl", "molecule": "C=CCc1ccnc(C(=O)O)n1", "product": "C=CCc1ccnc(C(=O)O)[nH+]1", "proton_affinity_kcal_per_mol": 219.7}
{"substituent": "benzyl", "molecule": "O=C(O)c1nccc(Cc2ccccc2)n1", "product": "O=C(O)c1nccc(Cc2ccccc2)[nH+]1", "proton_affinity_kcal_per_mol": 221.7}
{"substituent": "aminomethyl", "molecule": "NCc1ccnc(C(=O)O)n1", "product": "NCc1ccnc(C(=O)O)[nH+]1", "proton_affinity_kcal_per_mol": 222.8}
{"substituent": "dimethylamino", "molecule": "CN(C)c1ccnc(C(=O)O)n1", "product": "CN(C)c1ccnc(C(=O)O)[nH+]1", "proton_affinity_kcal_per_mol": 222.8}

{"substituent": "cyano", "molecule": "N#Cc1ccc([N+](=O)[O-])cn1", "product": "N#Cc1ccc([N+](=O)[O-])c[nH+]1", "proton_affinity_kcal_per_mol": 195.8}
{"substituent": "nitro", "molecule": "O=[N+]([O-])c1ccc([N+](=O)[O-])nc1", "product": "O=[N+]([O-])c1ccc([N+](=O)[O-])[nH+]c1", "proton_affinity_kcal_per_mol": 196.2}
{"substituent": "fluoro", "molecule": "O=[N+]([O-])c1ccc(F)nc1", "product": "O=[N+]([O-])c1ccc(F)[nH+]c1", "proton_affinity_kcal_per_mol": 197.8}
{"substituent": "trifluoromethyl", "molecule": "O=[N+]([O-])c1ccc(C(F)(F)F)nc1", "product": "O=[N+]([O-])c1ccc(C(F)(F)F)[nH+]c1", "proton_affinity_kcal_per_mol": 199.2}
{"substituent": "chloro", "molecule": "O=[N+]([O-])c1ccc(Cl)nc1", "product": "O=[N+]([O-])c1ccc(Cl)[nH+]c1", "proton_affinity_kcal_per_mol": 202.8}
{"substituent": "methylsulfonyl", "molecule": "CS(=O)(=O)c1ccc([N+](=O)[O-])cn1", "product": "CS(=O)(=O)c1ccc([N+](=O)[O-])c[nH+]1", "proton_affinity_kcal_per_mol": 203.1}
{"substituent": "bromo", "molecule": "O=[N+]([O-])c1ccc(Br)nc1", "product": "O=[N+]([O-])c1ccc(Br)[nH+]c1", "proton_affinity_kcal_per_mol": 204.0}
{"substituent": "hydroxy", "molecule": "O=[N+]([O-])c1ccc(O)nc1", "product": "O=[N+]([O-])c1ccc(O)[nH+]c1", "proton_affinity_kcal_per_mol": 204.5}
{"substituent": "formyl", "molecule": "O=Cc1ccc([N+](=O)[O-])cn1", "product": "O=Cc1ccc([N+](=O)[O-])c[nH+]1", "proton_affinity_kcal_per_mol": 205.0}
{"substituent": "carboxy", "molecule": "O=C(O)c1ccc([N+](=O)[O-])cn1", "product": "O=C(O)c1ccc([N+](=O)[O-])c[nH+]1", "proton_affinity_kcal_per_mol": 206.6}
{"substituent": "mercapto", "molecule": "O=[N+]([O-])c1ccc(S)nc1", "product": "O=[N+]([O-])c1ccc(S)[nH+]c1", "proton_affinity_kcal_per_mol": 206.9}
{"substituent": "carbamoyl", "molecule": "NC(=O)c1ccc([N+](=O)[O-])cn1", "product": "NC(=O)c1ccc([N+](=O)[O-])c[nH+]1", "proton_affinity_kcal_per_mol": 207.4}
{"substituent": "H", "molecule": "O=[N+]([O-])c1cccnc1", "product": "O=[N+]([O-])c1ccc[nH+]c1", "proton_affinity_kcal_per_mol": 208.4}
{"substituent": "acetyl", "molecule": "CC(=O)c1ccc([N+](=O)[O-])cn1", "product": "CC(=O)c1ccc([N+](=O)[O-])c[nH+]1", "proton_affinity_kcal_per_mol": 209.5}
{"substituent": "methoxy", "molecule": "COc1ccc([N+](=O)[O-])cn1", "product": "COc1ccc([N+](=O)[O-])c[nH+]1", "proton_affinity_kcal_per_mol": 209.7}
{"substituent": "ethynyl", "molecule": "C#Cc1ccc([N+](=O)[O-])cn1", "product": "C#Cc1ccc([N+](=O)[O-])c[nH+]1", "proton_affinity_kcal_per_mol": 209.9}
{"substituent": "methylthio", "molecule": "CSc1ccc([N+](=O)[O-])cn1", "product": "CSc1ccc([N+](=O)[O-])c[nH+]1", "proton_affinity_kcal_per_mol": 211.1}
{"substituent": "vinyl", "molecule": "C=Cc1ccc([N+](=O)[O-])cn1", "product": "C=Cc1ccc([N+](=O)[O-])c[nH+]1", "proton_affinity_kcal_per_mol": 212.2}
{"substituent": "amino", "molecule": "Nc1ccc([N+](=O)[O-])cn1", "product": "Nc1ccc([N+](=O)[O-])c[nH+]1", "proton_affinity_kcal_per_mol": 212.7}
{"substituent": "acetoxy", "molecule": "CC(=O)Oc1ccc([N+](=O)[O-])cn1", "product": "CC(=O)Oc1ccc([N+](=O)[O-])c[nH+]1", "proton_affinity_kcal_per_mol": 212.7}
{"substituent": "methoxycarbonyl", "molecule": "COC(=O)c1ccc([N+](=O)[O-])cn1", "product": "COC(=O)c1ccc([N+](=O)[O-])c[nH+]1", "proton_affinity_kcal_per_mol": 212.9}
{"substituent": "ethyl", "molecule": "CCc1ccc([N+](=O)[O-])cn1", "product": "CCc1ccc([N+](=O)[O-])c[nH+]1", "proton_affinity_kcal_per_mol": 213.9}
{"substituent": "cyclopropyl", "molecule": "O=[N+]([O-])c1ccc(C2CC2)nc1", "product": "O=[N+]([O-])c1ccc(C2CC2)[nH+]c1", "proton_affinity_kcal_per_mol": 214.4}
{"substituent": "isopropyl", "molecule": "CC(C)c1ccc([N+](=O)[O-])cn1", "product": "CC(C)c1ccc([N+](=O)[O-])c[nH+]1", "proton_affinity_kcal_per_mol": 214.9}
{"substituent": "hydroxymethyl", "molecule": "O=[N+]([O-])c1ccc(CO)nc1", "product": "O=[N+]([O-])c1ccc(CO)[nH+]c1", "proton_affinity_kcal_per_mol": 215.3}
{"substituent": "phenyl", "molecule": "O=[N+]([O-])c1ccc(-c2ccccc2)nc1", "product": "O=[N+]([O-])c1ccc(-c2ccccc2)[nH+]c1", "proton_affinity_kcal_per_mol": 216.2}
{"substituent": "tert-butyl", "molecule": "CC(C)(C)c1ccc([N+](=O)[O-])cn1", "product": "CC(C)(C)c1ccc([N+](=O)[O-])c[nH+]1", "proton_affinity_kcal_per_mol": 216.6}
{"substituent": "benzyl", "molecule": "O=[N+]([O-])c1ccc(Cc2ccccc2)nc1", "product": "O=[N+]([O-])c1ccc(Cc2ccccc2)[nH+]c1", "proton_affinity_kcal_per_mol": 219.4}
{"substituent": "dimethylamino", "molecule": "CN(C)c1ccc([N+](=O)[O-])cn1", "product": "CN(C)c1ccc([N+](=O)[O-])c[nH+]1", "proton_affinity_kcal_per_mol": 219.6}
{"substituent": "aminomethyl", "molecule": "NCc1ccc([N+](=O)[O-])cn1", "product": "NCc1ccc([N+](=O)[O-])c[nH+]1", "proton_affinity_kcal_per_mol": 221.3}